Conformers, calculated (isolated molecules, atoms numbered as in the SMILES, hydrogens last, ±0.1 kcal/mol)

CN(C)[C@H]1S[C@]1(F)C(C)(C)C

| conformer | shape | relative energy (kcal/mol) |
| --- | --- | --- |
| 1 | C1-N2-C4-S5 88°; S5-C6-C8-C9 72° | 0.00 |
| 2 | C1-N2-C4-S5 -156°; S5-C6-C8-C9 77° | 2.27 |
| 3 | C1-N2-C4-S5 -37°; S5-C6-C8-C9 -168° | 4.05 |

CN(C)[C@H]1S[C@@]1(F)C(C)(C)C

| conformer | shape | relative energy (kcal/mol) |
| --- | --- | --- |
| 1 | C1-N2-C4-S5 61°; S5-C6-C8-C9 161° | 0.00 |
| 2 | C1-N2-C4-S5 -171°; S5-C6-C8-C9 -69° | 0.02 |
| 3 | C1-N2-C4-S5 87°; S5-C6-C8-C9 21° | 4.09 |

CN(C)[C@H]1SC[C@H]2CCCC[C@@H](O)C[C@H]2S1

| conformer | shape | relative energy (kcal/mol) |
| --- | --- | --- |
| 1 | C1-N2-C4-S5 71°; C11-C12-O13-H36 175° | 0.00 |
| 2 | C1-N2-C4-S5 71°; C11-C12-O13-H36 -55° | 0.26 |
| 3 | C1-N2-C4-S5 -65°; C11-C12-O13-H36 -55° | 1.55 |
| 4 | C1-N2-C4-S5 -56°; C11-C12-O13-H36 -48°; N2 on C4 equatorial; C8 on C7 axial; C14 on C15 equatorial | 2.63 |
| 5 | C1-N2-C4-S5 162°; C11-C12-O13-H36 173°; N2 on C4 equatorial; C8 on C7 axial; C14 on C15 equatorial | 2.67 |

CN(C)[C@H]1SCC[C@]2([N+](=O)[O-])CCC[C@H]12

| conformer | shape | relative energy (kcal/mol) |
| --- | --- | --- |
| 1 | C1-N2-C4-S5 69°; C7-C8-N9-O10 -115°; N2 on C4 equatorial; N9 on C8 equatorial; C12 on C8 axial; C14 on C15 equatorial | 0.00 |
| 2 | C1-N2-C4-S5 47°; C7-C8-N9-O10 177°; N2 on C4 axial; N9 on C8 axial; C12 on C8 equatorial; C14 on C15 axial | 0.62 |
| 3 | C1-N2-C4-S5 -56°; C7-C8-N9-O10 -20° | 0.89 |
| 4 | C1-N2-C4-S5 73°; C7-C8-N9-O10 166° | 1.88 |
| 5 | C1-N2-C4-S5 -62°; C7-C8-N9-O10 -3° | 2.36 |

CN(C)[C@H]1SCC[C@]2([N+](=O)[O-])CCC[C@@H]12

| conformer | shape | relative energy (kcal/mol) |
| --- | --- | --- |
| 1 | C1-N2-C4-S5 47°; C7-C8-N9-O10 -179°; N2 on C4 axial; N9 on C8 axial; C12 on C8 equatorial; C14 on C15 equatorial | 0.00 |
| 2 | C1-N2-C4-S5 165°; C7-C8-N9-O10 -12°; N2 on C4 axial; N9 on C8 axial; C12 on C8 equatorial; C14 on C15 equatorial | 3.23 |
| 3 | C1-N2-C4-S5 67°; C7-C8-N9-O10 -160° | 3.85 |
| 4 | C1-N2-C4-S5 10°; C7-C8-N9-O10 -156° | 4.90 |
| 5 | C1-N2-C4-S5 151°; C7-C8-N9-O10 -165° | 5.85 |

CN(C)[C@H]1SCC[C@@]2([N+](=O)[O-])CCC[C@@H]12

| conformer | shape | relative energy (kcal/mol) |
| --- | --- | --- |
| 1 | C1-N2-C4-S5 -47°; C7-C8-N9-O10 28°; N2 on C4 equatorial; N9 on C8 axial; C12 on C8 equatorial; C14 on C15 axial | 0.00 |
| 2 | C1-N2-C4-S5 -177°; C7-C8-N9-O10 48°; N2 on C4 equatorial; N9 on C8 axial; C12 on C8 equatorial; C14 on C15 axial | 0.71 |
| 3 | C1-N2-C4-S5 -66°; C7-C8-N9-O10 -149°; N2 on C4 equatorial; N9 on C8 axial; C12 on C8 equatorial; C14 on C15 axial | 2.18 |
| 4 | C1-N2-C4-S5 -173°; C7-C8-N9-O10 -68° | 3.13 |